## Calculated geometry of CS/C=C(/O)CSC, C5H10OS2 (gas phase, Å, at the energy minimum)

Rotational constants (GHz): 2.301, 0.764, 0.683

18
CS/C=C(/O)CSC C5H10OS2
C -1.249 0.303 -1.166
C -1.155 -2.123 0.117
H -1.681 -3.028 0.410
O -1.856 1.225 0.991
H -0.366 0.006 -1.726
S 1.716 1.387 -0.738
H 0.537 1.944 1.336
H 3.085 0.994 1.205
H -0.292 -2.389 -0.490
H -2.572 0.610 0.772
H -1.852 0.965 -1.791
H 2.557 -0.535 0.460
H -0.831 -1.589 1.008
C 2.908 0.476 0.265
C -0.854 1.002 0.098
H 3.837 0.437 -0.299
S -2.311 -1.128 -0.841
C 0.378 1.443 0.389